Calculated geometry (gas phase, Å, at the energy minimum):

30
C11H14BNO3
H 1.163 -2.539 0.733
C 0.129 -2.218 0.609
C 0.819 -0.002 0.013
H 2.703 -0.858 -1.766
H 1.169 2.164 -1.599
C -0.045 1.838 1.532
C 0.471 3.744 -0.327
C -0.373 -2.615 -0.759
H 0.663 4.524 -1.052
C 3.087 -0.677 -0.770
C -1.587 -2.339 -1.260
C 2.284 -0.264 0.208
C 0.752 2.421 -0.634
H -4.683 -1.292 -0.641
O 0.034 -0.816 0.882
C 0.489 1.437 0.314
H -0.471 -2.685 1.389
H 2.667 -0.083 1.207
H -0.709 3.525 2.681
H -1.788 -2.726 -2.254
C -0.290 3.191 1.741
H 0.553 -0.218 -1.026
H -0.274 1.116 2.301
H -1.741 -0.616 0.769
H 4.143 -0.836 -0.606
H 0.326 -3.190 -1.357
N -0.043 4.143 0.841
O -4.009 -1.787 -1.112
B -2.775 -1.581 -0.566
O -2.663 -0.764 0.510

Structure: C=C[C@@H](OC/C=C\B(O)O)c1ccncc1

23
C8H11BrO3
H -0.094 2.347 1.245
H -1.679 -1.585 2.556
H -0.506 -2.815 3.281
C 0.160 -0.244 1.038
C -0.669 -1.964 2.637
C 0.301 -0.754 -0.397
H -0.841 0.183 1.152
H -0.292 -2.489 -2.254
Br -0.290 2.423 -3.197
H -0.399 -0.851 -2.927
H 1.793 1.827 -1.155
O 1.155 0.703 1.350
C -0.860 -1.563 -2.248
H 1.655 2.636 1.268
H -1.179 2.592 -0.852
O 1.346 -0.942 -0.959
C 0.335 -1.407 1.966
C 0.873 2.072 -0.640
H 1.347 -1.784 2.040
C -0.229 2.370 -1.317
H -1.893 -1.741 -2.521
O -0.902 -1.017 -0.922
C 0.871 2.003 0.857

Structure: C=C[C@@H](OC/C=C/Br)C(=O)OC

23
C8H11BrO3
O -0.387 1.940 -0.918
H 3.317 -1.782 1.228
C -0.589 1.043 -0.144
C 2.836 -1.042 0.608
C -0.515 -0.448 -0.477
C -2.559 -1.753 0.097
C -1.059 2.582 1.539
Br 2.822 0.666 1.411
H 2.375 -2.343 -0.915
H -1.355 2.555 2.580
H 1.745 0.678 -1.158
H -3.561 -2.088 -0.125
O 0.244 -0.674 -1.639
H -0.106 3.093 1.422
H -1.810 3.084 0.935
C 1.623 -0.350 -1.498
O -0.933 1.213 1.138
C 2.315 -1.312 -0.585
H -2.336 -0.633 -1.676
C -1.896 -0.962 -0.742
H -2.116 -2.080 1.028
H 2.033 -0.430 -2.502
H -0.087 -0.957 0.393

Structure: C=C[C@@H](OC/C=C\Br)C(=O)OC